Isomers of C10H12S, computed (gas phase, 298.15 K, from a machine-learned potential, ±0.2 kcal/mol)

| isomer | enthalpy above the lowest of these (kcal/mol) |
| --- | --- |
| CS/C=C/Cc1ccccc1 | 0.3 |
| CS/C=C\Cc1ccccc1 | 0.0 |